Reaction enthalpies from bond strengths, calculated (isolated molecules, 298.15 K, bond dissociation enthalpies in kcal/mol, from a machine-learned potential, ±0.5 kcal/mol):

Cc1ccc(CP)cc1 + Br -> Cc1ccc(CPBr)cc1 + [H][H]: ΔH -4.8 kcal/mol
  broken: P-H in Cc1ccc(CP)cc1 81.5, Br-H in Br 87.2
  formed: P-Br in Cc1ccc(CPBr)cc1 69.4, H-H in [H][H] 104.1